Conformers (calculated, isolated molecules, atoms numbered as in the SMILES, hydrogens last, ±0.4 kJ/mol)

**NS(=O)(=O)[C@H]1NCCCC[C@H]1O[C@H]1ONC[C@H]1S**

conformer: shape | relative energy (kJ/mol)
1: H19-N1-S2-O3 30°; N1-S2-C5-N6 61°; C10-C11-O12-C13 -118°; C11-O12-C13-O14 83°; C16-C17-S18-H37 176° | 0.0
2: H19-N1-S2-O3 144°; N1-S2-C5-N6 68°; C10-C11-O12-C13 -104°; C11-O12-C13-O14 68°; C16-C17-S18-H37 161° | 3.9
3: H19-N1-S2-O3 -161°; N1-S2-C5-N6 -44°; C10-C11-O12-C13 -126°; C11-O12-C13-O14 76°; C16-C17-S18-H37 -76° | 11.9
4: H19-N1-S2-O3 151°; N1-S2-C5-N6 64°; C10-C11-O12-C13 -57°; C11-O12-C13-O14 142°; C16-C17-S18-H37 56° | 15.5
5: H19-N1-S2-O3 165°; N1-S2-C5-N6 155°; C10-C11-O12-C13 -146°; C11-O12-C13-O14 59°; C16-C17-S18-H37 52° | 20.0

**NS(=O)(=O)[C@H]1NCCCC[C@H]1O[C@@H]1ONC[C@H]1S**

1: H19-N1-S2-O3 -122°; N1-S2-C5-N6 -55°; C10-C11-O12-C13 -100°; C11-O12-C13-O14 -67°; C16-C17-S18-H37 161°; hydrogen bond N6-H···O12 2.21 Å | 0.0
2: H19-N1-S2-O3 172°; N1-S2-C5-N6 -67°; C10-C11-O12-C13 -91°; C11-O12-C13-O14 -81°; C16-C17-S18-H37 68°; hydrogen bond N6-H···O3 2.24 Å | 8.2
3: H19-N1-S2-O3 41°; N1-S2-C5-N6 -51°; C10-C11-O12-C13 -105°; C11-O12-C13-O14 -72°; C16-C17-S18-H37 163° | 18.8

**O=C(OCBr)OCCCl**

1: O1-C2-O3-C4 6°; C2-O3-C4-Br5 83°; O1-C2-O6-C7 0°; C2-O6-C7-C8 -80°; O6-C7-C8-Cl9 -176° | 0.0
2: O1-C2-O3-C4 5°; C2-O3-C4-Br5 83°; O1-C2-O6-C7 -1°; C2-O6-C7-C8 -77°; O6-C7-C8-Cl9 -63° | 1.3
3: O1-C2-O3-C4 -5°; C2-O3-C4-Br5 -84°; O1-C2-O6-C7 -1°; C2-O6-C7-C8 177°; O6-C7-C8-Cl9 179° | 2.3
4: O1-C2-O3-C4 -4°; C2-O3-C4-Br5 -84°; O1-C2-O6-C7 -1°; C2-O6-C7-C8 -177°; O6-C7-C8-Cl9 68° | 2.5
5: O1-C2-O3-C4 -5°; C2-O3-C4-Br5 -84°; O1-C2-O6-C7 0°; C2-O6-C7-C8 174°; O6-C7-C8-Cl9 -68° | 3.3

**Nc1ccc2c([N+](=O)[O-])c(OCc3ccccc3O)ccc2c1**

1: H24-N1-C2-C3 -160°; C5-C6-N7-O8 -117°; C6-C10-O11-C12 -99°; C10-O11-C12-C13 -74°; O11-C12-C13-C14 131° | 0.0
2: H24-N1-C2-C3 160°; C5-C6-N7-O8 -56°; C6-C10-O11-C12 164°; C10-O11-C12-C13 -171°; O11-C12-C13-C14 -127°; hydrogen bond O19-H···O9 2.13 Å | 0.1
3: H24-N1-C2-C3 28°; C5-C6-N7-O8 63°; C6-C10-O11-C12 -100°; C10-O11-C12-C13 -74°; O11-C12-C13-C14 132° | 0.2
4: H24-N1-C2-C3 161°; C5-C6-N7-O8 -118°; C6-C10-O11-C12 -103°; C10-O11-C12-C13 -178°; O11-C12-C13-C14 -129° | 5.5
5: H24-N1-C2-C3 -161°; C5-C6-N7-O8 -60°; C6-C10-O11-C12 -118°; C10-O11-C12-C13 75°; O11-C12-C13-C14 -123° | 6.0

**COC[C@H](N)C(=O)NCc1ccc(F)cc1**

1: C1-O2-C3-C4 -179°; O2-C3-C4-N5 -58°; C3-C4-N5-H23 67°; C3-C4-C6-O7 -33°; C4-C6-N8-C9 180° | 0.0
2: C1-O2-C3-C4 -177°; O2-C3-C4-N5 -58°; C3-C4-N5-H23 66°; C3-C4-C6-O7 -36°; C4-C6-N8-C9 174° | 0.4
3: C1-O2-C3-C4 -171°; O2-C3-C4-N5 -168°; C3-C4-N5-H23 142°; C3-C4-C6-O7 112°; C4-C6-N8-C9 166°; hydrogen bond N5-H···O7 2.18 Å; hydrogen bond N8-H···O2 2.06 Å | 2.1
4: C1-O2-C3-C4 180°; O2-C3-C4-N5 -169°; C3-C4-N5-H23 97°; C3-C4-C6-O7 139°; C4-C6-N8-C9 -179°; hydrogen bond N5-H···O7 2.10 Å; hydrogen bond N8-H···O2 1.98 Å | 6.3
5: C1-O2-C3-C4 -176°; O2-C3-C4-N5 59°; C3-C4-N5-H23 -62°; C3-C4-C6-O7 -140°; C4-C6-N8-C9 179°; hydrogen bond N8-H···O2 1.98 Å | 7.7

**CSc1ccc(C(N)=O)[nH]1**

1: C1-S2-C3-C4 93°; C5-C6-C7-N8 1°; C6-C7-N8-H16 173° | 0.0
2: C1-S2-C3-C4 0°; C5-C6-C7-N8 0°; C6-C7-N8-H16 0° | 5.1
3: C1-S2-C3-C4 85°; C5-C6-C7-N8 161°; C6-C7-N8-H16 -172° | 18.3